Enthalpies of isomers (calculated, gas phase, 298.15 K)

C6H10F3NO3 (±0.2 kcal/mol)

isomer	relative enthalpy (kcal/mol)
CO/C(COC(F)(F)F)=N/CCO	0.0
CO/C(COC(F)(F)F)=N\CCO	2.9

C13H16F3NO (±0.3 kcal/mol)

isomer	relative enthalpy (kcal/mol)
CC(C)(C)/C(Cc1ccc(C(F)(F)F)cc1)=N/O	0.0
CC(C)(C)/C(Cc1ccc(C(F)(F)F)cc1)=N\O	3.3

C9H13NO2 (±0.2 kcal/mol)

isomer	relative enthalpy (kcal/mol)
CC#C/C(O)=C/C(=O)CN(C)C	0.0
CC#C/C(O)=C\C(=O)CN(C)C	9.6

C4H7FO (±0.3 kcal/mol)

isomer	relative enthalpy (kcal/mol)
F[C@H]1CCCO1	0.0
C[C@H](F)CC=O	2.7
C=COCCF	25.2
FCC[C@H]1CO1	29.0
COC/C=C\F	29.8

C12H12N2O (±0.2 kcal/mol)

isomer	relative enthalpy (kcal/mol)
C=C(CC#N)CO/C=C\c1ccncc1	0.0
C=C(CC#N)CO/C=C/c1ccncc1	0.2

C8H15NOS (±0.2 kcal/mol)

isomer	relative enthalpy (kcal/mol)
C[C@H]1N[C@H]2COCC[C@@H]2CS1	0.0
C[C@H]1N[C@H]2COCC[C@H]2CS1	1.7
C[C@H]1N[C@@H]2COCC[C@H]2CS1	2.8
C[C@H]1N[C@@H]2COCC[C@@H]2CS1	4.0

C15H29N3O2S (±0.3 kcal/mol)

isomer	relative enthalpy (kcal/mol)
NC(=O)[C@H]1C[C@@H](CCO)N[C@@H](CSC2CCCCCC2)N1	0.0
NC(=O)[C@H]1C[C@H](CCO)N[C@@H](CSC2CCCCCC2)N1	0.4
NC(=O)[C@H]1C[C@H](CCO)N[C@H](CSC2CCCCCC2)N1	3.3
NC(=O)[C@H]1C[C@@H](CCO)N[C@H](CSC2CCCCCC2)N1	3.4

C5H6N4O2 (±0.5 kcal/mol)

isomer	relative enthalpy (kcal/mol)
NC(=O)c1cc(C(N)=O)[nH]n1	0.0
CNc1nncc(C(=O)O)n1	33.9
NNc1ccnnc1C(=O)O	47.7
CC(=O)O/C=C/c1nn[nH]n1	54.7
NCc1ncc([N+](=O)[O-])cn1	91.9